Computed geometry and vibrations (isolated molecules, Å, at the energy minimum)

C[Si](C)(C)[C@@H]1CC(=O)N1, C6H13NOSi:

Harmonic vibrations (cm^-1): 33, 47, 117, 132, 151, 154, 167, 193, 201, 213, 303, 327, 373, 486, 545, 588, 656, 677, 702, 706, 756, 765, 773, 862, 864, 868, 921, 955, 981, 1027, 1093, 1190, 1200, 1256, 1290, 1291, 1297, 1302, 1369, 1456, 1459, 1460, 1464, 1472, 1474, 1477, 1844, 3027, 3029, 3031, 3031, 3091, 3108, 3111, 3112, 3113, 3114, 3116, 3154, 3616
Zero-point energy: 476 kJ/mol
Entropy at 298.15 K (vibrations below 60 cm^-1 counted as 60): 453.4 J/(mol K)
Rotational constants (GHz): 2.384, 0.840, 0.807

22
C6H13NOSi
H -0.9269 1.3882 1.2875
H 0.5090 1.7466 -2.0331
H -2.1037 -0.5187 2.2417
H -2.1693 1.0818 -1.2063
H 2.0325 0.8978 1.8859
H 2.2066 1.4956 -1.6494
N -2.0504 0.5747 -0.3446
C -0.9348 0.5163 0.6281
C 0.6725 -1.3753 -1.1444
C 1.2172 1.6320 -1.2107
C -2.6843 -0.5492 0.1115
H 1.2296 2.5653 -0.6462
H -0.0974 -1.2986 -1.9132
H 2.9971 -0.1776 0.8784
H 0.4469 -2.2508 -0.5349
Si 0.7639 0.1830 -0.1227
H 1.6245 -1.5589 -1.6446
C -1.6753 -0.7005 1.2599
O -3.6430 -1.1599 -0.2808
C 1.9939 -0.0005 1.2685
H 1.7374 -0.8407 1.9152
H -1.1460 -1.6505 1.2541

C[Si](C)(C)[C@@H]1NC(=O)[C@@H]1C=O, C7H13NO2Si:

Harmonic vibrations (cm^-1): 42, 61, 99, 116, 126, 136, 146, 165, 178, 193, 207, 221, 234, 324, 340, 381, 468, 582, 643, 666, 685, 690, 702, 710, 750, 773, 802, 852, 868, 870, 873, 943, 994, 1014, 1094, 1150, 1198, 1240, 1286, 1288, 1292, 1297, 1342, 1365, 1415, 1458, 1461, 1466, 1468, 1476, 1482, 1772, 1845, 2964, 3022, 3023, 3030, 3031, 3070, 3100, 3102, 3105, 3108, 3138, 3143, 3613
Zero-point energy: 501 kJ/mol
Entropy at 298.15 K (vibrations below 60 cm^-1 counted as 60): 492.7 J/(mol K)
Rotational constants (GHz): 1.358, 0.777, 0.615

24
C7H13NO2Si
H -0.0782 -0.2238 -2.4412
C 0.6540 2.3092 -0.5346
C 2.4625 0.1430 0.5991
C -2.5683 -0.0586 -0.5202
O -2.2066 -2.9048 0.9280
H -3.5271 -0.5702 -0.7055
H 1.6692 -0.4654 -2.3313
N -0.3311 -1.5485 1.3880
H 3.2845 0.4729 -0.0384
H 0.4659 -2.1451 1.5402
C -1.9407 -0.3748 0.7975
C -0.4387 -0.0978 1.0769
H -2.6067 -0.0198 1.5870
H 0.7267 2.8673 0.4005
C 0.7274 -0.5457 -1.7856
H 1.4579 2.6568 -1.1858
Si 0.8156 0.4800 -0.2317
H 2.6142 -0.9210 0.7923
H 2.5498 0.6722 1.5494
O -2.0963 0.6945 -1.3382
C -1.6048 -1.8701 1.0329
H 0.5767 -1.6014 -1.5512
H -0.3088 0.5061 1.9797
H -0.2971 2.5451 -1.0077